Conformers, calculated (isolated molecules, atoms numbered as in the SMILES, hydrogens last, machine-learned potential, ±0.4 kJ/mol)

C[C@]1(S(C)(=O)=O)C[C@@H]2OC[C@@](Br)(CCO)[C@@H]2C1

conformer: shape, ΔE (kJ/mol)
- 1: C1-C2-S3-C4 60°; C10-C11-C13-C14 61°; C11-C13-C14-O15 -73°; C13-C14-O15-H33 73°; hydrogen bond O15-H···O9 1.90 Å, 0.00
- 2: C1-C2-S3-C4 61°; C10-C11-C13-C14 -179°; C11-C13-C14-O15 89°; C13-C14-O15-H33 -61°, 10.22
- 3: C1-C2-S3-C4 -61°; C10-C11-C13-C14 174°; C11-C13-C14-O15 -179°; C13-C14-O15-H33 -178°, 11.69
- 4: C1-C2-S3-C4 -59°; C10-C11-C13-C14 167°; C11-C13-C14-O15 -84°; C13-C14-O15-H33 169°, 13.32
- 5: C1-C2-S3-C4 -63°; C10-C11-C13-C14 -54°; C11-C13-C14-O15 176°; C13-C14-O15-H33 71°, 14.80

C[C@]1(S(C)(=O)=O)CC[C@@H](F)C1

- 1: C1-C2-S3-C4 177°, 0.00
- 2: C1-C2-S3-C4 -65°, 5.87
- 3: C1-C2-S3-C4 -175°, 9.47

C[C@]1(S(C)(=O)=O)CC[C@H]1OC(=O)OB(O)O

- 1: C1-C2-S3-C4 -178°; C8-C9-O10-C11 -176°; C9-O10-C11-O12 9°; O10-C11-O13-B14 174°; C11-O13-B14-O15 2°; hydrogen bond O15-H···O12 1.90 Å, 0.00
- 2: C1-C2-S3-C4 46°; C8-C9-O10-C11 -179°; C9-O10-C11-O12 2°; O10-C11-O13-B14 27°; C11-O13-B14-O15 -162°; hydrogen bond O16-H···O5 1.89 Å, 6.23
- 3: C1-C2-S3-C4 55°; C8-C9-O10-C11 -67°; C9-O10-C11-O12 -8°; O10-C11-O13-B14 -25°; C11-O13-B14-O15 168°; hydrogen bond O16-H···O5 1.93 Å, 9.59
- 4: C1-C2-S3-C4 -178°; C8-C9-O10-C11 -89°; C9-O10-C11-O12 2°; O10-C11-O13-B14 11°; C11-O13-B14-O15 -172°; hydrogen bond O16-H···O6 1.94 Å, 16.43

C[C@]1(S(C)(=O)=O)CC[C@@H]2O[C@H](OC(F)(F)F)C[C@@]2(S(C)(=O)=O)C1

- 1: C1-C2-S3-C4 -50°; O10-C11-O12-C13 86°; C11-O12-C13-F14 -178°; C17-C18-S19-C20 -62°, 0.00
- 2: C1-C2-S3-C4 54°; O10-C11-O12-C13 89°; C11-O12-C13-F14 -56°; C17-C18-S19-C20 -63°, 1.45
- 3: C1-C2-S3-C4 -49°; O10-C11-O12-C13 139°; C11-O12-C13-F14 57°; C17-C18-S19-C20 -63°, 3.49
- 4: C1-C2-S3-C4 54°; O10-C11-O12-C13 138°; C11-O12-C13-F14 177°; C17-C18-S19-C20 -63°, 4.77
- 5: C1-C2-S3-C4 -60°; O10-C11-O12-C13 86°; C11-O12-C13-F14 -179°; C17-C18-S19-C20 -55°, 6.66

C[C@]1(S(C)(=O)=O)CO[C@H](Cl)C1

- 1: C1-C2-S3-C4 -176°, 0.00
- 2: C1-C2-S3-C4 62°, 2.13
- 3: C1-C2-S3-C4 -55°, 3.10